Distorted molecules, calculated forces (kJ/mol/Å, ±0.9) and positions (Å). Atoms in the order of the SMILES, hydrogens last

CC(=O)CCC(C)(O)O

Energy above the relaxed shape: 46.5 kJ/mol

| atom | Fx (kJ/mol/Å) | Fy (kJ/mol/Å) | Fz (kJ/mol/Å) | x (Å) | y (Å) | z (Å) |
| --- | --- | --- | --- | --- | --- | --- |
| C1 | -69.9 | 167.3 | 209.0 | -2.944 | -1.371 | 0.236 |
| C2 | -55.8 | -67.2 | -247.0 | -1.541 | -1.003 | -0.120 |
| O3 | 18.5 | 38.9 | 126.1 | -1.178 | -1.251 | -1.279 |
| C4 | 17.7 | 51.0 | 156.3 | -0.711 | -0.354 | 0.895 |
| C5 | -0.4 | 224.1 | -116.4 | 0.772 | -0.269 | 0.662 |
| C6 | -137.5 | -132.3 | -98.2 | 1.231 | 0.765 | -0.429 |
| C7 | -30.1 | 95.8 | -281.6 | 2.650 | 1.166 | -0.230 |
| O8 | -33.8 | -73.2 | 219.9 | 0.323 | 1.838 | -0.364 |
| O9 | -29.1 | -60.5 | 62.0 | 1.139 | 0.238 | -1.752 |
| H10 | -24.5 | -29.9 | -63.9 | -3.525 | -1.621 | -0.617 |
| H11 | -1.5 | -19.1 | -9.1 | -2.938 | -2.172 | 0.974 |
| H12 | 82.3 | -117.0 | -85.6 | -3.464 | -0.498 | 0.791 |
| H13 | -16.3 | 23.6 | -29.8 | -0.856 | -0.912 | 1.841 |
| H14 | 18.4 | -57.9 | -14.5 | -1.131 | 0.660 | 1.079 |
| H15 | 5.9 | 7.8 | 102.7 | 1.274 | 0.091 | 1.529 |
| H16 | 62.0 | -154.7 | -48.4 | 1.194 | -1.191 | 0.423 |
| H17 | 33.0 | 100.8 | 185.4 | 2.745 | 1.737 | 0.623 |
| H18 | 63.3 | -69.5 | 5.1 | 3.280 | 0.315 | -0.235 |
| H19 | -4.0 | -78.3 | 94.0 | 2.908 | 1.828 | -1.115 |
| H20 | 43.4 | 103.2 | -158.4 | 0.469 | 2.394 | -1.089 |
| H21 | 57.9 | 47.2 | -7.8 | 0.340 | -0.344 | -1.760 |

C=C/C=C(/[SiH3])C(=O)C(=O)OC

Energy above the relaxed shape: 34.3 kJ/mol

| atom | Fx (kJ/mol/Å) | Fy (kJ/mol/Å) | Fz (kJ/mol/Å) | x (Å) | y (Å) | z (Å) |
| --- | --- | --- | --- | --- | --- | --- |
| C1 | 421.5 | 212.9 | -388.5 | 1.749 | 3.455 | -1.194 |
| C2 | -150.2 | -240.6 | 83.4 | 1.316 | 2.243 | -1.128 |
| C3 | -29.3 | -52.2 | 13.8 | 0.316 | 1.973 | -0.111 |
| C4 | -1.7 | 5.8 | 4.4 | -0.307 | 0.801 | 0.183 |
| Si5 | -0.4 | -1.2 | -0.2 | -1.470 | 0.806 | 1.660 |
| C6 | 0.0 | -1.1 | 2.2 | -0.042 | -0.402 | -0.636 |
| O7 | 1.2 | 1.2 | -2.0 | 0.365 | -0.416 | -1.777 |
| C8 | 2.5 | 2.4 | -5.8 | -0.359 | -1.735 | 0.059 |
| O9 | -2.2 | -1.3 | 4.6 | -0.918 | -1.785 | 1.129 |
| O10 | 0.1 | -0.5 | 1.3 | 0.037 | -2.782 | -0.642 |
| C11 | -0.4 | 2.1 | -1.5 | -0.248 | -4.048 | -0.028 |
| H12 | -77.3 | 100.1 | 117.5 | 1.491 | 4.291 | -0.638 |
| H13 | -171.4 | -42.7 | 172.6 | 2.573 | 3.696 | -2.014 |
| H14 | 7.2 | 16.7 | -2.6 | 1.638 | 1.439 | -1.772 |
| H15 | 0.0 | -0.9 | -0.4 | 0.069 | 2.833 | 0.506 |
| H16 | -0.4 | 0.2 | -0.1 | -0.873 | 0.249 | 2.884 |
| H17 | -0.2 | 0.5 | 0.3 | -2.767 | 0.178 | 1.364 |
| H18 | 0.4 | 0.2 | 0.0 | -1.708 | 2.250 | 1.899 |
| H19 | -1.0 | -0.2 | 0.0 | -1.320 | -4.166 | 0.098 |
| H20 | 1.1 | -0.5 | 1.4 | 0.237 | -4.109 | 0.942 |
| H21 | 0.4 | -1.0 | -0.4 | 0.147 | -4.791 | -0.708 |

C=C(F)/C=C/c1ccc([N+](=O)[O-])cc1

Energy above the relaxed shape: 887.8 kJ/mol

| atom | Fx (kJ/mol/Å) | Fy (kJ/mol/Å) | Fz (kJ/mol/Å) | x (Å) | y (Å) | z (Å) |
| --- | --- | --- | --- | --- | --- | --- |
| C1 | 615.5 | 2.7 | 837.4 | 1.146 | 0.333 | -4.589 |
| C2 | -208.7 | 9.4 | -431.2 | 0.357 | 0.191 | -3.504 |
| F3 | 37.6 | 7.8 | 118.5 | -0.961 | 0.058 | -3.964 |
| C4 | -1058.6 | -92.1 | -135.8 | 0.577 | 0.137 | -2.119 |
| C5 | -545.3 | -48.8 | -423.4 | -0.416 | -0.066 | -1.235 |
| C6 | 2151.2 | 65.1 | -1302.8 | -0.552 | -0.247 | 0.184 |
| C7 | 64.6 | -150.7 | 454.6 | 0.817 | 0.065 | 0.671 |
| C8 | 284.5 | 69.0 | -172.1 | 0.932 | 0.023 | 2.127 |
| C9 | -616.1 | -207.4 | 198.2 | -0.190 | 0.034 | 2.854 |
| N10 | -539.0 | -91.3 | -241.3 | -0.088 | -0.081 | 4.392 |
| O11 | 538.4 | 140.1 | -103.1 | -1.319 | -0.430 | 4.949 |
| O12 | 37.8 | -13.0 | 221.4 | 0.990 | 0.168 | 4.812 |
| C13 | 516.9 | 198.9 | 195.5 | -1.590 | -0.188 | 2.242 |
| C14 | -2227.6 | -23.1 | 951.5 | -1.418 | -0.057 | 0.893 |
| H15 | -349.0 | 52.1 | -86.7 | 2.394 | 0.267 | -4.271 |
| H16 | -158.7 | -65.6 | -553.2 | 1.049 | 0.179 | -5.531 |
| H17 | 1167.8 | 67.1 | 314.9 | 1.436 | 0.184 | -1.912 |
| H18 | 274.7 | -7.5 | 189.6 | -1.517 | -0.079 | -1.857 |
| H19 | -144.7 | -39.8 | -66.2 | 1.839 | 0.196 | 0.245 |
| H20 | -170.1 | 25.6 | -151.3 | 1.924 | 0.022 | 2.737 |
| H21 | 20.6 | 6.4 | 47.2 | -2.551 | -0.243 | 2.711 |
| H22 | 308.1 | 95.4 | 138.2 | -2.611 | -0.277 | 0.301 |

N#CC[C@H](CO)CC1CC1

Energy above the relaxed shape: 36.7 kJ/mol

| atom | Fx (kJ/mol/Å) | Fy (kJ/mol/Å) | Fz (kJ/mol/Å) | x (Å) | y (Å) | z (Å) |
| --- | --- | --- | --- | --- | --- | --- |
| N1 | -48.2 | -69.2 | -31.3 | 2.134 | 2.549 | 2.960 |
| C2 | 101.1 | 146.0 | 74.5 | 1.458 | 1.658 | 2.633 |
| C3 | -29.5 | -106.3 | -102.3 | 0.620 | 0.577 | 2.226 |
| C4 | 88.4 | 12.0 | 86.7 | 0.714 | 0.309 | 0.689 |
| C5 | 180.5 | 234.2 | 53.4 | 0.253 | 1.498 | -0.100 |
| O6 | -123.8 | 11.1 | 2.4 | -1.078 | 1.771 | 0.192 |
| C7 | 100.3 | -104.9 | -191.8 | -0.080 | -0.922 | 0.366 |
| C8 | 15.0 | -34.9 | 11.3 | 0.056 | -1.316 | -1.127 |
| C9 | -39.4 | -104.7 | 26.2 | -0.989 | -2.222 | -1.756 |
| C10 | -137.7 | 13.6 | 245.8 | -0.886 | -0.782 | -2.177 |
| H11 | -49.8 | 27.9 | 20.6 | -0.407 | 0.787 | 2.456 |
| H12 | 13.9 | 10.9 | -5.9 | 0.879 | -0.333 | 2.771 |
| H13 | -61.3 | -2.4 | -7.4 | 1.794 | 0.158 | 0.470 |
| H14 | -4.5 | -30.7 | -24.2 | 0.430 | 1.382 | -1.163 |
| H15 | -59.7 | -134.9 | -42.6 | 0.878 | 2.422 | 0.217 |
| H16 | 13.1 | -30.6 | 12.2 | -1.326 | 2.621 | -0.189 |
| H17 | -108.0 | 20.6 | 34.8 | -1.109 | -0.780 | 0.566 |
| H18 | -0.6 | -1.1 | 26.9 | 0.277 | -1.777 | 0.935 |
| H19 | -35.9 | 12.0 | 30.1 | 1.079 | -1.496 | -1.483 |
| H20 | -25.4 | 87.5 | 85.3 | -0.671 | -3.013 | -2.484 |
| H21 | 100.3 | 51.8 | -98.1 | -1.838 | -2.542 | -1.080 |
| H22 | 58.4 | 32.9 | -160.7 | -0.504 | -0.542 | -3.107 |
| H23 | 52.6 | -40.5 | -45.6 | -1.669 | -0.109 | -1.779 |

C#CC[C@H](C)c1ccccc1

Energy above the relaxed shape: 163.9 kJ/mol

| atom | Fx (kJ/mol/Å) | Fy (kJ/mol/Å) | Fz (kJ/mol/Å) | x (Å) | y (Å) | z (Å) |
| --- | --- | --- | --- | --- | --- | --- |
| C1 | 122.0 | -349.2 | 296.6 | -1.098 | 3.705 | -1.911 |
| C2 | 49.7 | -2.4 | 21.4 | -0.785 | 2.870 | -1.101 |
| C3 | -758.7 | -248.4 | -309.7 | -0.355 | 1.843 | -0.141 |
| C4 | 197.3 | 191.9 | 157.1 | -0.184 | 0.437 | -0.867 |
| C5 | 40.4 | 224.7 | -162.2 | -1.410 | -0.069 | -1.511 |
| C6 | -4.0 | -50.1 | 52.1 | 0.396 | -0.513 | 0.150 |
| C7 | -464.8 | 36.8 | 247.4 | 1.741 | -1.034 | 0.054 |
| C8 | 161.0 | -19.2 | -62.3 | 2.139 | -1.900 | 1.031 |
| C9 | -241.8 | 76.4 | 53.8 | 1.366 | -2.321 | 2.070 |
| C10 | -160.3 | 105.5 | -71.3 | 0.066 | -1.824 | 2.210 |
| C11 | 451.5 | -290.7 | 90.3 | -0.450 | -0.870 | 1.221 |
| H12 | -126.0 | 351.7 | -293.0 | -1.346 | 4.444 | -2.485 |
| H13 | 534.4 | 170.1 | 331.0 | 0.373 | 2.105 | 0.414 |
| H14 | 115.8 | 2.2 | -98.1 | -1.241 | 1.739 | 0.600 |
| H15 | -6.7 | -35.9 | -57.3 | 0.614 | 0.677 | -1.565 |
| H16 | -31.1 | 25.8 | 73.2 | -1.706 | 0.589 | -2.346 |
| H17 | -134.8 | -34.0 | 88.6 | -2.177 | -0.238 | -0.828 |
| H18 | 35.1 | -262.5 | -83.2 | -1.138 | -0.895 | -2.050 |
| H19 | 212.1 | 76.4 | -237.7 | 2.284 | -0.698 | -0.720 |
| H20 | 68.9 | -33.5 | -5.8 | 3.135 | -2.268 | 0.980 |
| H21 | 67.3 | -75.2 | 65.5 | 1.690 | -3.016 | 2.787 |
| H22 | 119.1 | 40.6 | -110.1 | -0.641 | -2.155 | 3.039 |
| H23 | -246.4 | 98.9 | 13.7 | -1.415 | -0.563 | 1.298 |

C#C/C=C/O[C@H](C=C)[N+](=O)[O-]

Energy above the relaxed shape: 74.4 kJ/mol

| atom | Fx (kJ/mol/Å) | Fy (kJ/mol/Å) | Fz (kJ/mol/Å) | x (Å) | y (Å) | z (Å) |
| --- | --- | --- | --- | --- | --- | --- |
| C1 | 87.2 | -24.0 | -126.4 | 3.052 | -0.503 | -3.250 |
| C2 | 163.8 | -0.7 | -136.1 | 2.179 | -0.394 | -2.425 |
| C3 | -215.0 | -231.0 | 466.1 | 1.274 | -0.149 | -1.444 |
| C4 | 80.8 | 118.7 | -285.8 | 1.100 | -1.055 | -0.371 |
| O5 | 109.7 | -148.4 | 36.9 | 0.182 | -1.011 | 0.624 |
| C6 | 33.4 | 337.0 | -252.4 | -0.577 | 0.067 | 0.778 |
| C7 | -111.0 | -126.7 | 317.7 | -1.323 | 0.097 | 1.989 |
| C8 | 152.1 | 79.2 | -288.1 | -1.387 | 1.124 | 2.844 |
| N9 | -232.2 | -17.9 | -263.9 | -1.626 | 0.099 | -0.357 |
| O10 | 101.1 | 98.4 | 100.4 | -2.115 | -0.978 | -0.742 |
| O11 | 116.6 | -113.3 | 139.7 | -1.987 | 1.187 | -0.865 |
| H12 | -72.5 | 8.9 | 89.7 | 3.773 | -0.625 | -4.064 |
| H13 | -43.1 | 105.8 | -46.7 | 0.612 | 0.669 | -1.447 |
| H14 | -22.3 | 18.1 | 33.4 | 1.690 | -1.968 | -0.369 |
| H15 | -28.9 | -98.5 | 42.6 | -0.052 | 1.048 | 0.562 |
| H16 | 17.7 | 75.2 | -36.7 | -1.772 | -0.878 | 2.284 |
| H17 | -17.8 | -50.8 | 19.8 | -0.907 | 2.077 | 2.566 |
| H18 | -119.7 | -29.8 | 189.6 | -1.927 | 1.130 | 3.712 |